Geometry (computed, isolated molecules, Å, at the energy minimum):

**NC(=O)c1ccc(C[C@H](n2cnnn2)[N+](=O)[O-])nc1, C9H9N7O3**

28
C9H9N7O3
C 0.352 -2.333 0.429
H -1.614 -2.151 2.518
H 1.189 -2.050 -1.492
C -1.264 1.125 -0.996
C -0.528 2.302 -1.085
O 0.927 -4.327 -0.606
H -0.671 -2.402 0.071
N -0.176 -1.171 3.748
N 1.117 -0.837 3.466
N 0.858 -3.772 0.477
H 1.438 3.130 -0.972
O 1.123 -4.258 1.557
H -2.345 1.138 -1.045
C 0.616 -0.145 -0.704
N -2.420 3.679 -1.741
C 1.197 -1.524 -0.538
H -2.787 4.585 -1.973
H 2.221 -1.468 -0.176
H 2.504 0.877 -0.621
C 0.854 2.221 -0.941
C -1.138 3.655 -1.280
N 0.345 -1.778 1.742
O -0.521 4.667 -1.014
H -2.812 2.886 -2.210
N 1.440 -1.195 2.276
C 1.436 0.980 -0.747
N -0.714 -0.077 -0.811
C -0.627 -1.755 2.669

Rotational constants (GHz): 0.754, 0.203, 0.182

**C[C@]1(C(=O)CCO)CCCC[C@H]1N, C10H19NO2**

32
C10H19NO2
C 0.939 1.800 0.830
C 0.849 -0.264 -0.508
H -3.234 -1.621 0.492
H -3.100 0.388 -1.004
H -3.133 -0.125 1.402
N 0.733 -0.667 2.590
H 1.912 1.484 1.206
H 1.309 0.088 2.935
H 0.444 2.387 1.606
C -2.206 -0.016 -0.527
H 1.372 1.282 -1.894
H -0.829 -2.054 0.854
C 0.051 0.602 0.467
H 0.073 0.235 -2.428
C -1.331 -1.294 1.456
H 2.152 -0.196 -3.706
O 3.323 -0.589 -2.115
H -0.888 0.576 2.362
C -0.350 -0.164 1.757
H -1.748 -0.702 -1.248
C -2.574 -0.788 0.734
C -1.236 1.113 -0.199
H -1.599 -1.762 2.403
H -1.714 1.805 0.502
H -0.995 1.698 -1.088
H 1.103 2.452 -0.027
H 3.244 -1.093 -1.300
H 1.325 -1.275 2.039
O 1.363 -1.316 -0.171
H 1.663 -1.625 -2.793
C 2.037 -0.602 -2.703
C 1.044 0.242 -1.925

Rotational constants (GHz): 1.185, 0.570, 0.513

**C=C[C@H](N/C=C/CCO)C(=C)C, C10H17NO**

29
C10H17NO
O -0.974 -2.457 -3.308
C -0.136 -1.457 -0.662
H -0.046 4.810 0.896
H -2.186 -1.107 -0.390
C -0.269 2.881 0.100
H 2.673 0.488 2.158
C -0.285 -2.905 -1.017
C -0.023 0.674 2.527
H 0.985 -2.855 -2.759
C -0.039 -3.149 -2.501
H 0.614 0.460 3.382
H 0.697 1.229 -0.803
H -1.968 1.029 0.364
C 0.229 3.767 0.959
H 0.865 -1.043 -0.660
C 0.054 1.407 0.066
C 0.797 0.938 1.302
H -1.293 -3.246 -0.772
H -0.962 3.202 -0.670
H -0.680 -0.182 2.366
H -0.155 -4.205 -2.738
N -1.190 0.697 -0.182
H 0.419 -3.513 -0.442
H -1.022 -1.559 -2.965
C -1.193 -0.672 -0.402
H 0.929 3.477 1.731
H -0.654 1.532 2.769
H 2.688 0.968 0.372
C 2.122 0.789 1.277

Rotational constants (GHz): 1.697, 0.431, 0.395

**NC(=O)c1cn[nH]c1C#Cc1cccc(F)c1, C12H8FN3O**

25
C12H8FN3O
C -2.857 0.148 -1.541
C 0.554 0.314 -0.126
H 4.125 1.768 2.369
C 1.703 0.088 0.693
H -0.776 1.944 -3.116
N -2.691 -1.150 0.487
O -4.642 -1.095 -0.654
H -1.767 -0.785 0.624
H -4.552 0.519 -2.940
C 2.440 1.167 1.193
C 3.952 -0.364 2.289
C 3.557 0.934 1.984
N -1.557 1.431 -2.748
H 4.816 -0.568 2.904
H -3.123 -1.697 1.209
C 3.206 -1.414 1.784
H 2.130 2.175 0.961
H 1.542 -2.070 0.611
C -1.568 0.660 -1.633
C 2.092 -1.222 0.991
F 3.580 -2.668 2.071
C -3.481 -0.743 -0.541
C -0.420 0.488 -0.826
N -2.736 1.459 -3.388
C -3.527 0.683 -2.659

Rotational constants (GHz): 0.995, 0.194, 0.172

**CC(=O)c1csc(C(=O)O)n1, C6H5NO3S**

16
C6H5NO3S
C -1.255 -1.414 -0.739
S -2.107 -0.210 -1.581
H 1.365 -0.152 2.183
O 0.586 -2.856 0.895
C -1.030 0.960 -0.942
N -0.098 0.496 -0.155
H 2.414 -1.594 2.090
C 1.806 -0.898 1.522
H -1.524 -2.456 -0.780
O -0.240 3.171 -0.671
C 0.723 -1.654 0.811
C -0.217 -0.863 -0.032
O -2.009 2.835 -1.994
H 2.418 -0.358 0.801
H 0.326 2.590 -0.141
C -1.159 2.405 -1.267

Rotational constants (GHz): 1.897, 0.640, 0.480

**N#CCC[C@](N)(C#N)C=O, C6H7N3O**

17
C6H7N3O
C 0.063 1.665 -0.416
H -2.016 -1.121 0.270
C 0.299 -2.140 0.108
H 1.265 -0.012 -1.057
C -0.068 -0.698 0.511
N 0.462 3.063 -2.591
N 1.515 -0.037 2.498
N -1.460 -0.540 0.888
O -0.544 -2.958 -0.138
H -0.944 1.843 -0.043
H -1.612 -0.900 1.822
H 1.375 -2.355 0.014
H 0.766 1.989 0.352
C 0.803 -0.315 1.631
C 0.283 2.464 -1.619
C 0.247 0.179 -0.716
H -0.433 -0.128 -1.513

Rotational constants (GHz): 2.038, 0.791, 0.664